# Tautomers, calculated (gas phase, 298.15 K, machine-learned potential, ±1.5 kJ/mol)

{"tautomer_a": "CCc1cc(N)[nH]n1", "tautomer_b": "CCc1cc(N)n[nH]1", "delta_h_a_to_b_kj_per_mol": -8.5, "delta_g_a_to_b_kj_per_mol": -7.3, "b_at_equilibrium": 95}
{"tautomer_a": "CCc1cc(=N)[nH][nH]1", "tautomer_b": "CCc1cc(N)n[nH]1", "delta_h_a_to_b_kj_per_mol": -83.0, "delta_g_a_to_b_kj_per_mol": -85.0, "b_at_equilibrium": ">99"}
{"tautomer_a": "CCC1=NN=C(N)C1", "tautomer_b": "CCc1cc(N)n[nH]1", "delta_h_a_to_b_kj_per_mol": -54.9, "delta_g_a_to_b_kj_per_mol": -55.5, "b_at_equilibrium": ">99"}
{"tautomer_a": "CCC1=NNC(=N)C1", "tautomer_b": "CCc1cc(N)n[nH]1", "delta_h_a_to_b_kj_per_mol": -54.4, "delta_g_a_to_b_kj_per_mol": -55.1, "b_at_equilibrium": ">99"}
{"tautomer_a": "CCc1cc(=O)[nH][nH]1", "tautomer_b": "CCc1cc(O)[nH]n1", "delta_h_a_to_b_kj_per_mol": -10.0, "delta_g_a_to_b_kj_per_mol": -12.1, "b_at_equilibrium": ">99"}
{"tautomer_a": "CCC1=NNC(=O)C1", "tautomer_b": "CCc1cc(O)[nH]n1", "delta_h_a_to_b_kj_per_mol": 16.7, "delta_g_a_to_b_kj_per_mol": 16.8, "b_at_equilibrium": "<1"}
{"tautomer_a": "CCc1cc(O)n[nH]1", "tautomer_b": "CCc1cc(O)[nH]n1", "delta_h_a_to_b_kj_per_mol": 14.3, "delta_g_a_to_b_kj_per_mol": 13.4, "b_at_equilibrium": "<1"}
{"tautomer_a": "CCC1=NN=C(O)C1", "tautomer_b": "CCc1cc(O)[nH]n1", "delta_h_a_to_b_kj_per_mol": -42.2, "delta_g_a_to_b_kj_per_mol": -43.6, "b_at_equilibrium": ">99"}
{"tautomer_a": "CCC1=NN=C(O)C1", "tautomer_b": "CCc1cc(O)n[nH]1", "delta_h_a_to_b_kj_per_mol": -56.5, "delta_g_a_to_b_kj_per_mol": -57.0, "b_at_equilibrium": ">99"}
{"tautomer_a": "CCc1cc(=O)[nH][nH]1", "tautomer_b": "CCc1cc(O)n[nH]1", "delta_h_a_to_b_kj_per_mol": -24.3, "delta_g_a_to_b_kj_per_mol": -25.5, "b_at_equilibrium": ">99"}
{"tautomer_a": "CCc1cc(O)[nH]n1", "tautomer_b": "CCc1cc(O)n[nH]1", "delta_h_a_to_b_kj_per_mol": -14.3, "delta_g_a_to_b_kj_per_mol": -13.4, "b_at_equilibrium": ">99"}
{"tautomer_a": "CCC1=NNC(=O)C1", "tautomer_b": "CCc1cc(O)n[nH]1", "delta_h_a_to_b_kj_per_mol": 2.3, "delta_g_a_to_b_kj_per_mol": 3.4, "b_at_equilibrium": 20}
{"tautomer_a": "COc1cc(C)n[nH]1", "tautomer_b": "COc1cc(C)[nH]n1", "delta_h_a_to_b_kj_per_mol": -9.5, "delta_g_a_to_b_kj_per_mol": -10.5, "b_at_equilibrium": 99}
{"tautomer_a": "COc1cc(N)n[nH]1", "tautomer_b": "COc1cc(N)[nH]n1", "delta_h_a_to_b_kj_per_mol": -1.4, "delta_g_a_to_b_kj_per_mol": -2.0, "b_at_equilibrium": 69}
{"tautomer_a": "COC1=NN=C(N)C1", "tautomer_b": "COc1cc(N)[nH]n1", "delta_h_a_to_b_kj_per_mol": -32.8, "delta_g_a_to_b_kj_per_mol": -34.8, "b_at_equilibrium": ">99"}
{"tautomer_a": "COC1=NNC(=N)C1", "tautomer_b": "COc1cc(N)[nH]n1", "delta_h_a_to_b_kj_per_mol": -37.8, "delta_g_a_to_b_kj_per_mol": -40.2, "b_at_equilibrium": ">99"}
{"tautomer_a": "COc1cc(=N)[nH][nH]1", "tautomer_b": "COc1cc(N)[nH]n1", "delta_h_a_to_b_kj_per_mol": -73.5, "delta_g_a_to_b_kj_per_mol": -77.1, "b_at_equilibrium": ">99"}
{"tautomer_a": "COC1=NNC(=O)C1", "tautomer_b": "COc1cc(O)n[nH]1", "delta_h_a_to_b_kj_per_mol": 21.0, "delta_g_a_to_b_kj_per_mol": 22.2, "b_at_equilibrium": "<1"}
{"tautomer_a": "COc1cc(O)[nH]n1", "tautomer_b": "COc1cc(O)n[nH]1", "delta_h_a_to_b_kj_per_mol": -5.0, "delta_g_a_to_b_kj_per_mol": -4.5, "b_at_equilibrium": 86}
{"tautomer_a": "COC1=NN=C(O)C1", "tautomer_b": "COc1cc(O)n[nH]1", "delta_h_a_to_b_kj_per_mol": -32.6, "delta_g_a_to_b_kj_per_mol": -34.1, "b_at_equilibrium": ">99"}
{"tautomer_a": "COc1cc(=O)[nH][nH]1", "tautomer_b": "COc1cc(O)n[nH]1", "delta_h_a_to_b_kj_per_mol": -10.2, "delta_g_a_to_b_kj_per_mol": -12.4, "b_at_equilibrium": ">99"}
{"tautomer_a": "CSc1cc(=S)[nH][nH]1", "tautomer_b": "CSc1cc(S)n[nH]1", "delta_h_a_to_b_kj_per_mol": -45.7, "delta_g_a_to_b_kj_per_mol": -51.0, "b_at_equilibrium": ">99"}
{"tautomer_a": "CSC1=NNC(=S)C1", "tautomer_b": "CSc1cc(S)n[nH]1", "delta_h_a_to_b_kj_per_mol": -13.5, "delta_g_a_to_b_kj_per_mol": -19.1, "b_at_equilibrium": ">99"}
{"tautomer_a": "CSC1=NN=C(S)C1", "tautomer_b": "CSc1cc(S)n[nH]1", "delta_h_a_to_b_kj_per_mol": -48.8, "delta_g_a_to_b_kj_per_mol": -53.3, "b_at_equilibrium": ">99"}
{"tautomer_a": "CSc1cc(S)[nH]n1", "tautomer_b": "CSc1cc(S)n[nH]1", "delta_h_a_to_b_kj_per_mol": 5.8, "delta_g_a_to_b_kj_per_mol": 2.2, "b_at_equilibrium": 29}
{"tautomer_a": "CC1=CC(C=O)N=N1", "tautomer_b": "Cc1cc(C=O)n[nH]1", "delta_h_a_to_b_kj_per_mol": -129.3, "delta_g_a_to_b_kj_per_mol": -128.3, "b_at_equilibrium": ">99"}
{"tautomer_a": "CC1=CC(=CO)N=N1", "tautomer_b": "Cc1cc(C=O)n[nH]1", "delta_h_a_to_b_kj_per_mol": -96.7, "delta_g_a_to_b_kj_per_mol": -98.8, "b_at_equilibrium": ">99"}
{"tautomer_a": "Cc1cc(CO)n[nH]1", "tautomer_b": "Cc1cc(CO)[nH]n1", "delta_h_a_to_b_kj_per_mol": 1.6, "delta_g_a_to_b_kj_per_mol": 2.8, "b_at_equilibrium": 24}
{"tautomer_a": "CC1=NNC(=N)C1", "tautomer_b": "Cc1cc(N)n[nH]1", "delta_h_a_to_b_kj_per_mol": -55.3, "delta_g_a_to_b_kj_per_mol": -57.7, "b_at_equilibrium": ">99"}
{"tautomer_a": "Cc1cc(=N)[nH][nH]1", "tautomer_b": "Cc1cc(N)n[nH]1", "delta_h_a_to_b_kj_per_mol": -84.1, "delta_g_a_to_b_kj_per_mol": -87.5, "b_at_equilibrium": ">99"}
{"tautomer_a": "CC1=NN=C(N)C1", "tautomer_b": "Cc1cc(N)n[nH]1", "delta_h_a_to_b_kj_per_mol": -55.8, "delta_g_a_to_b_kj_per_mol": -58.1, "b_at_equilibrium": ">99"}
{"tautomer_a": "Cc1cc(N)[nH]n1", "tautomer_b": "Cc1cc(N)n[nH]1", "delta_h_a_to_b_kj_per_mol": -8.9, "delta_g_a_to_b_kj_per_mol": -8.8, "b_at_equilibrium": 97}